Car of single atoms of H and O, H22O4, computed

Start (Å):
H -3.48 0.05 0.09
H -2.46 0.09 0.09
H -1.51 0.03 -0.01
H -0.42 -0.01 -0.04
H 0.53 -0.14 -0.01
H 1.49 -0.02 0.03
H 2.58 0.07 0.07
H 3.39 0.14 0.04
H 3.37 1.29 -0.00
H 2.61 1.33 0.06
H 1.64 1.54 -0.03
H 1.05 2.35 -0.02
H 0.36 2.69 0.03
H -0.67 2.72 0.08
H -1.48 2.49 -0.05
H -1.91 1.57 0.08
H -2.79 1.32 -0.02
H -3.42 1.03 0.01
O -1.11 -1.06 -0.00
O -2.98 -1.05 0.03
O -2.52 -1.93 0.03
O -1.59 -1.85 -0.01
H 3.03 -1.05 0.07
H 1.00 -0.96 -0.03
H 1.53 -1.92 0.06
H 2.56 -1.86 0.00

Relaxed: H2O4 and 10 H2
Energy released: 57.2 eV, ±2%

Relaxed positions (Å):
H (-6.57, 0.06, -0.12); H (-4.21, -0.91, 0.01); H (-1.87, -0.76, -1.35); H (-0.21, 0.85, -0.36); H (-0.51, 1.46, -0.65); H (2.76, 0.09, -0.36); H (5.69, -0.20, 0.15); H (6.39, -0.33, 0.34); H (5.18, 2.66, -0.08); H (4.66, 3.17, -0.21); H (3.09, 0.75, -0.42); H (1.52, 3.31, -0.25); H (1.50, 4.05, -0.23); H (-1.41, 3.96, 0.65); H (-2.13, 3.91, 0.82); H (-2.96, 0.52, 1.10); H (-3.55, 0.97, 1.06); H (-6.50, 0.45, 0.51); O (-1.54, -1.37, -0.68); O (-4.37, -1.66, -0.58); O (-3.38, -2.58, -0.10); O (-2.31, -2.54, -0.98); H (4.22, -2.67, 0.24); H (0.60, -1.76, 0.81); H (1.20, -1.70, 1.25); H (3.54, -2.87, 0.00)

Heated to 2200 K, 1.5 ps at each temperature: 10 H2, 2 HO and O2

---

House of single atoms of C, C16

Start (Å):
C -2.66 -0.10 -0.01
C -1.30 -0.10 0.04
C -0.16 -0.07 0.05
C 1.00 0.11 -0.01
C 2.29 0.07 -0.09
C 2.56 0.82 -0.04
C 2.53 2.16 -0.04
C 2.49 3.27 -0.01
C 1.89 4.22 -0.08
C 0.92 4.99 0.08
C 0.07 5.88 0.03
C -0.69 5.21 0.05
C -1.67 4.41 -0.09
C -2.50 3.53 -0.03
C -2.59 2.32 0.03
C -2.64 1.26 0.10

Relaxed: C16
Energy released: 3858 kJ/mol, ±2%

Relaxed positions (Å):
C -2.48 0.14 0.00
C -1.50 -0.60 -0.00
C -0.18 -0.94 -0.01
C 1.03 -0.76 -0.01
C 2.20 -0.07 -0.02
C 2.94 0.91 -0.02
C 3.28 2.22 -0.01
C 3.11 3.44 -0.01
C 2.42 4.61 -0.00
C 1.44 5.34 0.00
C 0.12 5.68 0.01
C -1.09 5.51 0.01
C -2.26 4.82 0.01
C -3.00 3.84 0.01
C -3.34 2.53 0.01
C -3.16 1.31 0.01